**Computed bonds broken and formed (isolated molecules, 298.15 K, bond dissociation enthalpies in kJ/mol, from a machine-learned potential, ±2 kJ/mol)**

[O-][O+]=CCCl + [H][H] (hydrogen) -> CC=[O+][O-] + Cl (hydrogen chloride); broken C-Cl in [O-][O+]=CCCl 197.6, H-H in [H][H] (hydrogen) 435.4; formed C-H in CC=[O+][O-] 287.3, Cl-H in Cl (hydrogen chloride) 431.1; ΔH 633.0 - 718.4 = -85.4 kJ/mol

CC(=O)C1C=CCCC1[N+](=O)[O-] + [H][H] (hydrogen) -> C (methane) + O=CC1C=CCCC1[N+](=O)[O-]; broken C-C in CC(=O)C1C=CCCC1[N+](=O)[O-] 360.8, H-H in [H][H] (hydrogen) 435.4; formed C-H in C (methane) 438.0, C-H in O=CC1C=CCCC1[N+](=O)[O-] 378.3; ΔH 796.2 - 816.3 = -20.1 kJ/mol